Conformers, calculated (gas phase, atoms numbered as in the SMILES, hydrogens last, from a machine-learned potential, ±0.1 kcal/mol):

**NC[C@@H]1C[C@@H](C2CC2)CCC1=O**

conformer  shape                                                    energy above the lowest (kcal/mol)
1          H13-N1-C2-C3 -168°; N1-C2-C3-C4 60°; C4-C5-C6-C7 -153°   0.00
2          H13-N1-C2-C3 -60°; N1-C2-C3-C4 -172°; C4-C5-C6-C7 -152°  0.44
3          H13-N1-C2-C3 -71°; N1-C2-C3-C4 -61°; C4-C5-C6-C7 -152°   1.51
4          H13-N1-C2-C3 177°; N1-C2-C3-C4 -61°; C4-C5-C6-C7 -152°   1.67
5          H13-N1-C2-C3 61°; N1-C2-C3-C4 -62°; C4-C5-C6-C7 -153°    2.05

**CC#CCC[C@@H](Br)c1ccc(F)cc1**

conformer  shape                                                   energy above the lowest (kcal/mol)
1          C3-C4-C5-C6 -58°; C4-C5-C6-Br7 177°; C5-C6-C8-C9 115°   0.00
2          C3-C4-C5-C6 -58°; C4-C5-C6-Br7 177°; C5-C6-C8-C9 -62°   0.00
3          C3-C4-C5-C6 59°; C4-C5-C6-Br7 64°; C5-C6-C8-C9 119°     0.30
4          C3-C4-C5-C6 -177°; C4-C5-C6-Br7 176°; C5-C6-C8-C9 129°  1.26
5          C3-C4-C5-C6 177°; C4-C5-C6-Br7 63°; C5-C6-C8-C9 -56°    1.30

**CS/C=C\C=C=O**

conformer  shape                                 energy above the lowest (kcal/mol)
1          C1-S2-C3-C4 -180°; C3-C4-C5-C6 -180°  0.00
2          C1-S2-C3-C4 -134°; C3-C4-C5-C6 -7°    0.55
3          C1-S2-C3-C4 176°; C3-C4-C5-C6 4°      1.14